## Computed conformers (gas phase, atoms numbered as in the SMILES, hydrogens last, ±0.1 kcal/mol)

### OCCNNc1cc(F)c(/C=N\O)cn1

conformer: shape | energy above the lowest (kcal/mol)
- 1: H16-O1-C2-C3 -41°; O1-C2-C3-N4 58°; C2-C3-N4-N5 78°; C3-N4-N5-C6 91°; N4-N5-C6-C7 169° | 0.00
- 2: H16-O1-C2-C3 -54°; O1-C2-C3-N4 62°; C2-C3-N4-N5 75°; C3-N4-N5-C6 -104°; N4-N5-C6-C7 -29° | 0.28
- 3: H16-O1-C2-C3 -44°; O1-C2-C3-N4 61°; C2-C3-N4-N5 -172°; C3-N4-N5-C6 -91°; N4-N5-C6-C7 -168° | 0.60
- 4: H16-O1-C2-C3 -74°; O1-C2-C3-N4 -55°; C2-C3-N4-N5 -63°; C3-N4-N5-C6 -92°; N4-N5-C6-C7 -21° | 1.61

### OCCNNc1cccnc1/N=N/c1cccc2ccccc12

- 1: H24-O1-C2-C3 -162°; O1-C2-C3-N4 55°; C2-C3-N4-N5 54°; C3-N4-N5-C6 96°; N4-N5-C6-C7 21°; hydrogen bond N5-H···N13 1.86 Å | 0.00
- 2: H24-O1-C2-C3 57°; O1-C2-C3-N4 -78°; C2-C3-N4-N5 67°; C3-N4-N5-C6 -157°; N4-N5-C6-C7 21°; hydrogen bond N5-H···N13 1.90 Å | 1.93
- 3: H24-O1-C2-C3 -173°; O1-C2-C3-N4 63°; C2-C3-N4-N5 -175°; C3-N4-N5-C6 -139°; N4-N5-C6-C7 13°; hydrogen bond N5-H···N13 1.89 Å | 2.67
- 4: H24-O1-C2-C3 -75°; O1-C2-C3-N4 -55°; C2-C3-N4-N5 77°; C3-N4-N5-C6 98°; N4-N5-C6-C7 21°; hydrogen bond N5-H···O1 2.27 Å; hydrogen bond N5-H···N13 1.94 Å | 3.13
- 5: H24-O1-C2-C3 171°; O1-C2-C3-N4 67°; C2-C3-N4-N5 -63°; C3-N4-N5-C6 -84°; N4-N5-C6-C7 -32°; hydrogen bond N5-H···O1 2.09 Å | 6.20

### OCCNNc1cncnn1

- 1: H12-O1-C2-C3 80°; O1-C2-C3-N4 -61°; C2-C3-N4-N5 -64°; C3-N4-N5-C6 103°; N4-N5-C6-C7 163°; hydrogen bond O1-H···N11 2.01 Å | 0.00
- 2: H12-O1-C2-C3 -41°; O1-C2-C3-N4 58°; C2-C3-N4-N5 79°; C3-N4-N5-C6 90°; N4-N5-C6-C7 170° | 2.18
- 3: H12-O1-C2-C3 31°; O1-C2-C3-N4 54°; C2-C3-N4-N5 -146°; C3-N4-N5-C6 80°; N4-N5-C6-C7 170°; hydrogen bond O1-H···N11 2.23 Å; hydrogen bond N4-H···O1 2.26 Å | 2.30
- 4: H12-O1-C2-C3 -178°; O1-C2-C3-N4 -51°; C2-C3-N4-N5 -55°; C3-N4-N5-C6 -142°; N4-N5-C6-C7 26° | 2.79
- 5: H12-O1-C2-C3 47°; O1-C2-C3-N4 -62°; C2-C3-N4-N5 176°; C3-N4-N5-C6 -93°; N4-N5-C6-C7 -32° | 3.33

### OCCNc1cnnc(Cl)c1/C=N\O

- 1: H15-O1-C2-C3 -57°; O1-C2-C3-N4 60°; C2-C3-N4-C5 86°; C3-N4-C5-C6 -7°; C9-C11-C12-N13 135°; hydrogen bond N4-H···O14 1.94 Å | 0.00
- 2: H15-O1-C2-C3 -176°; O1-C2-C3-N4 57°; C2-C3-N4-C5 173°; C3-N4-C5-C6 -11°; C9-C11-C12-N13 -129° | 0.86

### OCCOB(O)C(F)(F)c1ncsc1F

- 1: H16-O1-C2-C3 -63°; O1-C2-C3-O4 64°; C2-C3-O4-B5 -108°; C3-O4-B5-O6 -13°; O4-B5-O6-H21 180°; hydrogen bond O1-H···N11 2.05 Å | 0.00
- 2: H16-O1-C2-C3 -55°; O1-C2-C3-O4 60°; C2-C3-O4-B5 169°; C3-O4-B5-O6 -4°; O4-B5-O6-H21 -179° | 2.66
- 3: H16-O1-C2-C3 51°; O1-C2-C3-O4 -59°; C2-C3-O4-B5 -114°; C3-O4-B5-O6 177°; O4-B5-O6-H21 177° | 6.14
- 4: H16-O1-C2-C3 178°; O1-C2-C3-O4 -179°; C2-C3-O4-B5 175°; C3-O4-B5-O6 5°; O4-B5-O6-H21 -2° | 8.97

### OCCOB(O)[C@]1(S)C[C@H](Br)C[C@@H](OC(F)(F)F)C1

- 1: H20-O1-C2-C3 80°; O1-C2-C3-O4 -180°; C2-C3-O4-B5 -179°; C3-O4-B5-O6 5°; O4-B5-O6-H25 -2°; B5 on C7 axial; S8 on C7 equatorial; Br11 on C10 axial; O14 on C13 equatorial | 0.00
- 2: H20-O1-C2-C3 59°; O1-C2-C3-O4 -62°; C2-C3-O4-B5 -179°; C3-O4-B5-O6 -6°; O4-B5-O6-H25 2°; B5 on C7 equatorial; S8 on C7 axial; Br11 on C10 equatorial; O14 on C13 axial | 1.18
- 3: H20-O1-C2-C3 -60°; O1-C2-C3-O4 -63°; C2-C3-O4-B5 -166°; C3-O4-B5-O6 -8°; O4-B5-O6-H25 -1°; B5 on C7 axial; S8 on C7 equatorial; Br11 on C10 axial; O14 on C13 equatorial | 2.66
- 4: H20-O1-C2-C3 54°; O1-C2-C3-O4 -68°; C2-C3-O4-B5 144°; C3-O4-B5-O6 2°; O4-B5-O6-H25 -2°; B5 on C7 axial; S8 on C7 equatorial; Br11 on C10 axial; O14 on C13 equatorial | 2.96
- 5: H20-O1-C2-C3 58°; O1-C2-C3-O4 -61°; C2-C3-O4-B5 175°; C3-O4-B5-O6 -4°; O4-B5-O6-H25 4° | 6.80